# Bond dissociation enthalpies (calculated, isolated molecules, 298.15 K, machine-learned potential, ±0.5 kcal/mol)

## NCCNC(=O)CS

| bond | radicals formed | bond dissociation enthalpy (kcal/mol) |
| --- | --- | --- |
| C-N | amino radical, [NH2] + [CH2]CNC(=O)CS | 86.8 |
| C-C | [CH2]N + [CH2]NC(=O)CS | 76.5 |
| C-N | [CH2]CN + [NH]C(=O)CS | 98.6 |
| C-N | [NH]CCN + O=[C]CS | 97.5 |
| C-C | NCCN[C]=O + [CH2]S | 80.5 |
| C-S | [CH2]C(=O)NCCN + sulfanyl radical, [SH] | 70.5 |
| N-H | [NH]CCNC(=O)CS + hydrogen atom, [H] | 100.5 |
| C-H | N[CH]CNC(=O)CS + hydrogen atom, [H] | 90.2 |
| C-H | NC[CH]NC(=O)CS + hydrogen atom, [H] | 91.4 |
| N-H | NCC[N]C(=O)CS + hydrogen atom, [H] | 108.2 |
| C-H | NCCNC(=O)[CH]S + hydrogen atom, [H] | 84.5 |
| S-H | NCCNC(=O)C[S] + hydrogen atom, [H] | 86.0 |

## O=[N+]([O-])C1CC(O)CO1

| bond | radicals formed | bond dissociation enthalpy (kcal/mol) |
| --- | --- | --- |
| C-O | O=[N+]([O-])C1C[CH]CO1 + hydroxyl radical, [OH] | 94.9 |
| C-H | O=[N+]([O-])[C]1CC(O)CO1 + hydrogen atom, [H] | 93.3 |
| C-H | O=[N+]([O-])C1[CH]C(O)CO1 + hydrogen atom, [H] | 100.6 |
| C-H | O=[N+]([O-])C1C[C](O)CO1 + hydrogen atom, [H] | 97.8 |
| O-H | [O]C1COC([N+](=O)[O-])C1 + hydrogen atom, [H] | 108.4 |
| C-H | O=[N+]([O-])C1CC(O)[CH]O1 + hydrogen atom, [H] | 96.0 |
| C-N | O=[N+][O-] + OC1C[CH]OC1 | 59.9 |

## O=[N+]([O-])CCCCCO

| bond | radicals formed | bond dissociation enthalpy (kcal/mol) |
| --- | --- | --- |
| C-C | [CH2][N+](=O)[O-] + [CH2]CCCO | 91.3 |
| C-C | [CH2]C[N+](=O)[O-] + [CH2]CCO | 91.1 |
| C-C | [CH2]CC[N+](=O)[O-] + [CH2]CO | 90.0 |
| C-C | [CH2]CCC[N+](=O)[O-] + [CH2]O | 86.6 |
| C-O | [CH2]CCCC[N+](=O)[O-] + hydroxyl radical, [OH] | 94.7 |
| C-H | O=[N+]([O-])[CH]CCCCO + hydrogen atom, [H] | 96.7 |
| C-H | O=[N+]([O-])C[CH]CCCO + hydrogen atom, [H] | 99.6 |
| C-H | O=[N+]([O-])CC[CH]CCO + hydrogen atom, [H] | 98.3 |
| C-H | O=[N+]([O-])CCC[CH]CO + hydrogen atom, [H] | 99.5 |
| C-H | O=[N+]([O-])CCCC[CH]O + hydrogen atom, [H] | 94.7 |
| O-H | [O]CCCCC[N+](=O)[O-] + hydrogen atom, [H] | 104.7 |
| C-N | O=[N+][O-] + [CH2]CCCCO | 62.7 |

## CC#CCC(C)(C)C

| bond | radicals formed | bond dissociation enthalpy (kcal/mol) |
| --- | --- | --- |
| C-C | methyl radical, [CH3] + [C]#CCC(C)(C)C | 125.1 |
| C-C | [C]#CC + [CH2]C(C)(C)C | 125.7 |
| C-C | [CH2]C#CC + tert-butyl radical, C[C](C)C | 76.4 |
| C-C | CC#CC[C](C)C + methyl radical, [CH3] | 88.8 |
| C-H | [CH2]C#CCC(C)(C)C + hydrogen atom, [H] | 90.6 |
| C-H | CC#C[CH]C(C)(C)C + hydrogen atom, [H] | 89.7 |
| C-H | [CH2]C(C)(C)CC#CC + hydrogen atom, [H] | 102.5 |